Conformers, calculated (gas phase, atoms numbered as in the SMILES, hydrogens last, machine-learned potential, ±0.004 eV):

CC(C)CN(C)c1nnsn1

| conformer | shape | relative energy (eV) |
| --- | --- | --- |
| 1 | C1-C2-C4-N5 63°; C2-C4-N5-C6 83°; C4-N5-C7-N8 13° | 0.000 |
| 2 | C1-C2-C4-N5 177°; C2-C4-N5-C6 110°; C4-N5-C7-N8 12° | 0.003 |
| 3 | C1-C2-C4-N5 -61°; C2-C4-N5-C6 97°; C4-N5-C7-N8 14° | 0.037 |

CC[P@@](C)OCC[C@@H]1C[C@@H]1C(C)(C)CNC(C)=O

| conformer | shape | relative energy (eV) |
| --- | --- | --- |
| 1 | C1-C2-P3-C4 -169°; C2-P3-O5-C6 -52°; P3-O5-C6-C7 177°; O5-C6-C7-C8 -67°; C6-C7-C8-C9 -118° | 0.000 |
| 2 | C1-C2-P3-C4 -54°; C2-P3-O5-C6 112°; P3-O5-C6-C7 -102°; O5-C6-C7-C8 -61°; C6-C7-C8-C9 -85° | 0.019 |
| 3 | C1-C2-P3-C4 74°; C2-P3-O5-C6 111°; P3-O5-C6-C7 -75°; O5-C6-C7-C8 -60°; C6-C7-C8-C9 -102° | 0.046 |
| 4 | C1-C2-P3-C4 -170°; C2-P3-O5-C6 112°; P3-O5-C6-C7 149°; O5-C6-C7-C8 176°; C6-C7-C8-C9 -95° | 0.061 |
| 5 | C1-C2-P3-C4 -174°; C2-P3-O5-C6 156°; P3-O5-C6-C7 -138°; O5-C6-C7-C8 -178°; C6-C7-C8-C9 155° | 0.130 |

CC[P@@](C)OCC[C@H]1C[C@H]1C(C)(C)CNC(C)=O

| conformer | shape | relative energy (eV) |
| --- | --- | --- |
| 1 | C1-C2-P3-C4 -172°; C2-P3-O5-C6 134°; P3-O5-C6-C7 -75°; O5-C6-C7-C8 180°; C6-C7-C8-C9 100° | 0.000 |
| 2 | C1-C2-P3-C4 -43°; C2-P3-O5-C6 142°; P3-O5-C6-C7 -107°; O5-C6-C7-C8 71°; C6-C7-C8-C9 105° | 0.024 |
| 3 | C1-C2-P3-C4 -175°; C2-P3-O5-C6 164°; P3-O5-C6-C7 176°; O5-C6-C7-C8 -53°; C6-C7-C8-C9 -153° | 0.072 |
| 4 | C1-C2-P3-C4 -171°; C2-P3-O5-C6 117°; P3-O5-C6-C7 -169°; O5-C6-C7-C8 63°; C6-C7-C8-C9 91° | 0.073 |
| 5 | C1-C2-P3-C4 -54°; C2-P3-O5-C6 92°; P3-O5-C6-C7 -178°; O5-C6-C7-C8 61°; C6-C7-C8-C9 78° | 0.087 |

COC(=O)[C@@]1(CN)Cc2c(CCO)ccnc21

| conformer | shape | relative energy (eV) |
| --- | --- | --- |
| 1 | C1-O2-C3-O4 1°; O2-C3-C5-C6 -177°; C3-C5-C6-N7 65°; C5-C6-N7-H23 -75°; C9-C10-C11-C12 79° | 0.000 |
| 2 | C1-O2-C3-O4 -3°; O2-C3-C5-C6 41°; C3-C5-C6-N7 57°; C5-C6-N7-H23 -66°; C9-C10-C11-C12 -80° | 0.056 |
| 3 | C1-O2-C3-O4 -2°; O2-C3-C5-C6 45°; C3-C5-C6-N7 -74°; C5-C6-N7-H23 -56°; C9-C10-C11-C12 82° | 0.057 |
| 4 | C1-O2-C3-O4 4°; O2-C3-C5-C6 119°; C3-C5-C6-N7 -62°; C5-C6-N7-H23 179°; C9-C10-C11-C12 79° | 0.059 |
| 5 | C1-O2-C3-O4 -2°; O2-C3-C5-C6 28°; C3-C5-C6-N7 60°; C5-C6-N7-H23 163°; C9-C10-C11-C12 91° | 0.088 |

CC#C[C@@H](Cl)CC(F)(F)F

| conformer | shape | relative energy (eV) |
| --- | --- | --- |
| 1 | C3-C4-C6-C7 68°; C4-C6-C7-F8 -69° | 0.000 |
| 2 | C3-C4-C6-C7 165°; C4-C6-C7-F8 69° | 0.023 |
| 3 | C3-C4-C6-C7 -58°; C4-C6-C7-F8 178° | 0.102 |